**Calculated reaction enthalpies from bond strengths (isolated molecules, 298.15 K, bond dissociation enthalpies in kJ/mol, from a machine-learned potential, ±2 kJ/mol)**

NCCC=CCC(F)(F)F + [H][H] → N + CCC=CCC(F)(F)F
Broken: N-C in NCCC=CCC(F)(F)F 363, H-H in [H][H] 435
Formed: N-H in N 449, C-H in CCC=CCC(F)(F)F 426
ΔH = 798 - 875 = -77 kJ/mol

CC(=O)NC=C(C)C(C)(C)C + Br → CC(C)(C)Br + CC=CNC(C)=O
Broken: C-C in CC(=O)NC=C(C)C(C)(C)C 397, Br-H in Br 365
Formed: C-Br in CC(C)(C)Br 297, C-H in CC=CNC(C)=O 457
ΔH = 762 - 754 = 8 kJ/mol

C=COC(=O)CC(C)C + F → CC(C)F + C=COC(C)=O
Broken: C-C in C=COC(=O)CC(C)C 354, F-H in F 570
Formed: C-F in CC(C)F 482, C-H in C=COC(C)=O 411
ΔH = 924 - 893 = 31 kJ/mol